Computed conformers of N#C[C@H]1CCC[C@H]1S (isolated molecules, atoms numbered as in the SMILES, hydrogens last, ±0.1 kcal/mol)

conformer,shape,energy above the lowest (kcal/mol)
1,C6-C7-S8-H17 59°,0.00
2,C6-C7-S8-H17 170°,0.02
3,C6-C7-S8-H17 -171°,1.46
4,C6-C7-S8-H17 -70°,2.06